# Computed conformers (isolated molecules, atoms numbered as in the SMILES, hydrogens last, from a machine-learned potential, ±0.1 kcal/mol)

## C=C[C@H](S/C=C\[N+](=O)[O-])c1ccc([N+](=O)[O-])cc1

conformer	shape	energy above the lowest (kcal/mol)
1	C1-C2-C3-S4 -117°; C2-C3-S4-C5 58°; C3-S4-C5-C6 178°; C5-C6-N7-O8 180°; C2-C3-C10-C11 -116°	0.00
2	C1-C2-C3-S4 -109°; C2-C3-S4-C5 -175°; C3-S4-C5-C6 -179°; C5-C6-N7-O8 -180°; C2-C3-C10-C11 67°	0.61
3	C1-C2-C3-S4 5°; C2-C3-S4-C5 69°; C3-S4-C5-C6 -179°; C5-C6-N7-O8 -1°; C2-C3-C10-C11 47°	0.80
4	C1-C2-C3-S4 -117°; C2-C3-S4-C5 -75°; C3-S4-C5-C6 177°; C5-C6-N7-O8 -179°; C2-C3-C10-C11 2°	1.35

## C=C[C@H](S/C=C/[N+](=O)[O-])c1ccccc1

conformer	shape	energy above the lowest (kcal/mol)
1	C1-C2-C3-S4 -114°; C2-C3-S4-C5 57°; C3-S4-C5-C6 175°; C5-C6-N7-O8 -178°; C2-C3-C10-C11 -118°	0.00
2	C1-C2-C3-S4 -109°; C2-C3-S4-C5 -171°; C3-S4-C5-C6 -178°; C5-C6-N7-O8 -2°; C2-C3-C10-C11 -118°	0.66
3	C1-C2-C3-S4 6°; C2-C3-S4-C5 66°; C3-S4-C5-C6 -175°; C5-C6-N7-O8 1°; C2-C3-C10-C11 -135°	0.93
4	C1-C2-C3-S4 -1°; C2-C3-S4-C5 -71°; C3-S4-C5-C6 179°; C5-C6-N7-O8 -178°; C2-C3-C10-C11 -154°	0.94
5	C1-C2-C3-S4 1°; C2-C3-S4-C5 179°; C3-S4-C5-C6 176°; C5-C6-N7-O8 177°; C2-C3-C10-C11 56°	1.30

## C=C[C@H](S/C=C\[N+](=O)[O-])c1ccccc1

conformer	shape	energy above the lowest (kcal/mol)
1	C1-C2-C3-S4 -116°; C2-C3-S4-C5 59°; C3-S4-C5-C6 177°; C5-C6-N7-O8 -179°; C2-C3-C10-C11 -115°	0.00
2	C1-C2-C3-S4 -108°; C2-C3-S4-C5 -172°; C3-S4-C5-C6 -179°; C5-C6-N7-O8 179°; C2-C3-C10-C11 -113°	0.47
3	C1-C2-C3-S4 5°; C2-C3-S4-C5 69°; C3-S4-C5-C6 -180°; C5-C6-N7-O8 179°; C2-C3-C10-C11 -136°	0.84
4	C1-C2-C3-S4 7°; C2-C3-S4-C5 -177°; C3-S4-C5-C6 -177°; C5-C6-N7-O8 -2°; C2-C3-C10-C11 62°	1.16

## C=C[C@H](S/C=C\[N+](=O)[O-])c1ccco1

conformer	shape	energy above the lowest (kcal/mol)
1	C1-C2-C3-S4 -114°; C2-C3-S4-C5 60°; C3-S4-C5-C6 176°; C5-C6-N7-O8 -178°; C2-C3-C10-C11 -130°	0.00
2	C1-C2-C3-S4 -106°; C2-C3-S4-C5 -170°; C3-S4-C5-C6 -177°; C5-C6-N7-O8 -1°; C2-C3-C10-C11 -127°	0.11
3	C1-C2-C3-S4 7°; C2-C3-S4-C5 70°; C3-S4-C5-C6 -178°; C5-C6-N7-O8 179°; C2-C3-C10-C11 30°	0.62
4	C1-C2-C3-S4 -106°; C2-C3-S4-C5 -172°; C3-S4-C5-C6 -180°; C5-C6-N7-O8 -180°; C2-C3-C10-C11 41°	0.82